Reaction thermochemistry, calculated (isolated molecules, 298.15 K, machine-learned potential, ±0.6 kcal/mol)

reaction: type | reaction enthalpy (kcal/mol)
OCC(F)CC(F)(F)F ⇌ C=C(F)CC(F)(F)F + O (water): loss of water | 8.9
OCC(F)CC(F)(F)F ⇌ O=CC(F)CC(F)(F)F + [H][H] (hydrogen): loss of hydrogen from the alcohol | 21.6
OCC(F)CC(F)(F)F + C (methane) ⇌ CCO (ethanol) + FCCC(F)(F)F: exchange of groups with methane | 6.9
OCC(F)CC(F)(F)F + ClCl (chlorine) ⇌ OC(Cl)C(F)CC(F)(F)F + Cl (hydrogen chloride): chlorination of a saturated carbon | -31.3
OCC(F)CC(F)(F)F + C (methane) ⇌ CCC(F)(F)F + OCCF: exchange of groups with methane | 3.8
OCC(F)CC(F)(F)F + ClCl (chlorine) ⇌ OCC(F)(Cl)CC(F)(F)F + Cl (hydrogen chloride): chlorination of a saturated carbon | -29.0